# Electron affinities of radicals, computed (isolated molecules, 298.15 K, machine-learned potential, ±0.02 eV)

| radical | anion | electron affinity (eV) |
| --- | --- | --- |
| [C]#CCC1CS1 | [C-]#CCC1CS1 | 3.161 |
| [C]#CCNC(=O)CC(C)C | [C-]#CCNC(=O)CC(C)C | 3.377 |
| C#CC[N]C(=O)CC(C)C | C#CC[N-]C(=O)CC(C)C | 3.010 |
| C#CCNC(=O)[CH]C(C)C | C#CCNC(=O)[CH-]C(C)C | 1.628 |
| C[N]C(=O)c1cccc(OC)c1 | C[N-]C(=O)c1cccc(OC)c1 | 2.872 |
| [CH2]C(=O)OCNC(=O)OCC(F)(F)F | [CH2-]C(=O)OCNC(=O)OCC(F)(F)F | 2.334 |
| CC(=O)OC[N]C(=O)OCC(F)(F)F | CC(=O)OC[N-]C(=O)OCC(F)(F)F | 3.517 |
| [CH2]S(=O)(=O)c1cnc(S(C)(=O)=O)nc1 | [CH2-]S(=O)(=O)c1cnc(S(C)(=O)=O)nc1 | 3.191 |
| [CH2]S(=O)(=O)c1ncc(S(C)(=O)=O)cn1 | [CH2-]S(=O)(=O)c1ncc(S(C)(=O)=O)cn1 | 2.889 |